## Computed geometry (isolated molecules, Å, at the energy minimum)

### CC[C@H]1CC[C@@H]1[C@@H](O)C(=O)Oc1ccccn1, C13H17NO3

34
CC[C@H]1CC[C@@H]1[C@@H](O)C(=O)Oc1ccccn1
C 0.578 -2.573 0.170
H 0.482 -5.329 -0.196
C 0.536 4.601 -0.130
H -2.545 5.732 -0.924
C 1.939 -2.177 0.791
C -1.248 0.847 0.596
O -1.440 1.401 1.645
C -0.859 2.864 -0.482
H 2.698 -2.065 0.015
H 1.534 4.929 0.125
H -0.043 -3.053 0.929
O -1.022 1.485 -0.573
H 2.115 -4.763 -0.530
C -1.201 -0.654 0.435
H -1.854 -0.934 -0.397
H 2.335 -2.797 1.592
C 1.323 -0.814 1.176
H -1.745 -0.552 2.270
H 1.100 -5.347 -1.847
N 0.350 3.276 -0.175
H 0.901 -0.844 2.179
H 0.518 -0.648 -0.847
C -1.735 5.048 -0.716
C 0.230 -1.070 0.118
C -0.468 5.521 -0.391
C 1.095 -4.784 -0.914
C 0.565 -3.371 -1.114
H 1.932 0.080 1.064
O -1.678 -1.255 1.613
H -0.261 6.580 -0.342
C -1.945 3.679 -0.764
H -2.904 3.246 -1.004
H -0.454 -3.411 -1.510
H 1.171 -2.851 -1.862

Rotational constants (GHz): 1.138, 0.209, 0.200

### CC[C@H]1CC[C@@H]1NCOc1cn(C#Cc2nc(C(N)=O)ns2)nn1, C14H17N7O2S

41
CC[C@H]1CC[C@@H]1NCOc1cn(C#Cc2nc(C(N)=O)ns2)nn1
H 1.322 -2.180 -1.219
C 0.299 3.360 4.333
H 0.155 1.410 -3.814
N 0.317 2.012 0.607
H -2.031 -5.531 -3.285
C 0.313 2.466 1.872
C -1.096 -2.939 -3.033
H 2.338 1.340 0.332
N -0.365 4.276 6.472
C 0.336 2.868 3.008
H 0.354 -4.316 -2.151
N 1.312 4.720 8.547
N -0.810 2.066 -0.152
C 1.360 1.466 -0.089
C -2.341 -4.859 -4.086
H -0.362 -4.181 -4.602
S -1.150 3.911 5.083
O 3.064 3.949 7.321
N 1.336 3.457 5.131
C -0.376 -3.576 -1.820
C 1.887 4.207 7.436
H -0.988 -4.006 -1.032
C 0.287 -2.207 -1.552
C 0.586 0.448 -3.549
H -1.187 -0.170 -2.838
C 0.811 1.193 -1.314
C 0.910 3.974 6.313
H -2.475 -5.452 -4.989
C -1.317 -3.750 -4.290
O 1.426 0.648 -2.361
H 1.316 0.131 -4.288
H -2.040 -2.496 -2.697
H -1.640 -3.084 -5.093
C -0.019 -1.841 -3.027
N -0.433 -0.516 -3.417
H 1.892 4.906 9.343
H -0.324 -1.601 -0.880
N -0.502 1.568 -1.310
H -3.311 -4.442 -3.812
H 0.327 4.909 8.569
H 0.818 -2.138 -3.666

Rotational constants (GHz): 0.561, 0.056, 0.055

### CC[C@H]1CC[C@@]2(NN)CCN[C@@H]12, C9H19N3

31
CC[C@H]1CC[C@@]2(NN)CCN[C@@H]12
C 1.550 2.919 0.164
H -1.785 -2.319 -1.274
C -0.267 -1.302 -0.090
H -1.522 1.262 -0.218
N 0.738 -2.256 -2.040
C -0.344 -0.010 1.971
H 1.580 3.997 0.316
H 1.526 -2.241 -0.177
H -0.406 2.638 1.009
H -0.041 0.073 3.015
H 2.565 2.537 0.278
N -0.940 0.890 -0.961
C -0.297 -1.441 1.442
C -1.708 -0.150 -1.657
C -1.655 -1.375 -0.748
C 0.604 2.247 1.150
H 0.890 2.502 2.174
H 1.479 -1.621 -2.315
H 1.227 2.731 -0.860
C 0.594 0.732 1.017
H -2.717 0.203 -1.865
H -1.120 -2.071 1.776
H -1.215 -0.369 -2.604
H 0.976 -3.177 -2.378
H -2.427 -1.295 0.020
H 1.611 0.370 1.216
C 0.191 0.179 -0.354
N 0.617 -2.341 -0.618
H 0.630 -1.914 1.777
H 1.023 0.203 -1.062
H -1.356 0.399 1.893

Rotational constants (GHz): 1.371, 0.715, 0.665

### CC[C@H]1CC[C@]2(NOP(C)C)SC[C@@](F)([N+](=O)[O-])[C@@]12C(=O)O, C12H20FN2O5PS

42
CC[C@H]1CC[C@]2(NOP(C)C)SC[C@@](F)([N+](=O)[O-])[C@@]12C(=O)O
F -2.329 3.031 -0.305
N -1.255 1.871 -1.928
H 3.352 -1.346 -2.490
H 0.177 0.445 2.843
C -1.172 2.344 -0.461
C -1.931 -0.895 -0.824
O -2.266 1.129 2.696
H 4.457 -1.573 1.204
H -0.301 4.173 0.195
O -1.311 3.059 2.165
C 0.380 -0.093 1.919
H 4.827 -1.049 -0.454
H 4.752 -2.780 -0.050
H -2.494 1.691 3.448
H 1.305 -0.646 2.045
C 4.317 -1.800 0.149
C -1.066 1.198 0.572
N 0.934 0.071 -0.393
H -2.091 -2.914 -0.025
H -2.831 -2.700 -1.606
C 0.053 3.265 -0.282
H -0.394 -1.873 0.971
S 1.293 2.477 0.817
H -2.540 -0.264 -1.470
H 1.667 -1.918 -2.501
H -1.345 -1.367 2.368
H 0.979 0.664 -1.214
H -2.722 -0.123 0.967
O 2.325 -0.206 -0.128
O -0.208 1.556 -2.476
O -2.347 1.864 -2.448
P 2.537 -1.863 -0.242
C -0.797 -1.012 1.498
C 0.445 0.867 0.739
H -3.631 -2.069 -0.169
C 2.651 -2.060 -2.057
H -0.974 -1.059 -1.315
H 2.980 -3.075 -2.282
C -1.731 -0.208 0.527
C -2.660 -2.221 -0.643
H 0.501 3.491 -1.244
C -1.537 1.916 1.883

Rotational constants (GHz): 0.355, 0.203, 0.195

### CC[C@H]1CC[C@]2(OC)CC[C@@H](C(C)(C)C)C[C@H]2C1, C17H32O

50
CC[C@H]1CC[C@]2(OC)CC[C@@H](C(C)(C)C)C[C@H]2C1
C -1.308 -0.353 3.063
C 0.275 1.401 -4.326
H 2.048 2.392 -2.479
H 2.909 1.460 -3.699
C 0.588 -0.384 -0.864
H -0.466 0.162 3.534
H -0.948 -2.588 4.464
H 0.073 2.435 -4.051
H 0.465 -1.334 -3.971
H 2.813 0.861 -2.046
H 0.903 1.414 -5.218
C -1.885 0.525 1.960
C 0.155 -3.956 3.232
H 0.654 -2.023 4.040
H 0.461 -2.425 0.936
C 0.167 -1.471 1.378
H 1.973 -1.305 -3.049
H -2.058 -0.520 3.839
C -0.225 -2.540 3.645
C 2.258 1.381 -2.826
H -2.348 1.062 -0.661
C 0.016 0.475 -1.996
H -0.478 2.639 2.808
H 1.926 -0.634 -4.674
H -0.197 3.390 1.223
H -0.867 -0.051 -2.386
H 0.502 -4.532 4.088
H 1.173 2.954 2.254
H -1.832 2.553 0.093
H -1.691 -2.232 2.118
H -0.672 0.925 -4.588
H 0.952 -3.959 2.489
C -1.469 1.596 -0.288
H 1.489 0.083 -0.460
C -0.871 0.766 0.844
C -0.820 -1.696 2.522
H -2.239 1.477 2.362
C 0.978 0.635 -3.202
C -0.474 1.808 -1.423
C 0.179 2.652 1.935
H -2.757 0.036 1.517
H 0.378 2.377 -1.043
H -0.945 2.409 -2.200
H -1.301 -1.066 -0.124
C -0.404 -0.579 0.280
H 1.073 -1.006 1.777
H 0.871 -1.369 -1.237
O 0.323 1.376 1.355
C 1.357 -0.743 -3.749
H -0.702 -4.478 2.803

Rotational constants (GHz): 0.679, 0.247, 0.206